## Bond lengths and angles of C=CCCOC(=O)OCCC (calculated, gas phase, atoms numbered as in the SMILES, hydrogens last)

bond	length (Å)
C1=C2	1.332
C2-C3	1.497
C3-C4	1.519
C4-O5	1.435
O5-C6	1.334
C6=O7	1.204
C6-O8	1.330
O8-C9	1.439
C9-C10	1.509
C10-C11	1.522

angle	value (degrees)
C1-C2-C3	123.9
C2-C3-C4	112.8
C3-C4-O5	110.2
C4-O5-C6	115.7
O5-C6-O7	126.5
O5-C6-O8	107.7
O7-C6-O8	125.8
C6-O8-C9	114.4
O8-C9-C10	107.2
C9-C10-C11	112.7